## Computed electron affinities of radicals (gas phase, 298.15 K, machine-learned potential, ±2 kJ/mol)

| radical | anion | electron affinity (kJ/mol) |
| --- | --- | --- |
| NCS[CH]C(=O)O | NCS[CH-]C(=O)O | 202.5 |
| COCOC(=O)[N]CN(C)C | COCOC(=O)[N-]CN(C)C | 277.7 |
| NCSCC([O])=O | NCSCC(=O)[O-] | 364.1 |
| N#Cc1ncc(C([O])=O)cn1 | N#Cc1ncc(C(=O)[O-])cn1 | 441.2 |